Calculated forces (kJ/mol/Å, ±0.9) and positions (Å), distorted molecules. Atoms in the order of the SMILES, hydrogens last

O=CCC(=O)O/N=C/Br

Energy above the relaxed shape: 29.9 kJ/mol

Forces:
O1 73.8 -128.8 -33.6
C2 -42.1 282.3 -141.3
C3 -49.9 120.3 62.1
C4 0.8 -56.1 105.1
O5 -12.6 3.4 -46.0
O6 -21.4 -36.6 -17.0
N7 168.9 323.6 219.8
C8 -83.1 -472.4 -156.5
Br9 -35.6 16.3 -35.4
H10 -3.2 -123.0 87.4
H11 -23.4 -52.2 -30.9
H12 52.0 -13.1 -1.4
H13 -24.3 136.3 -12.0

Positions:
O1 1.792 0.429 -1.008
C2 1.161 1.279 -0.476
C3 0.404 1.156 0.785
C4 0.478 -0.209 1.330
O5 1.081 -0.527 2.318
O6 -0.237 -1.178 0.691
N7 -0.989 -0.721 -0.430
C8 -1.447 -1.672 -1.023
Br9 -2.401 -1.412 -2.583
H10 1.109 2.330 -0.988
H11 0.846 1.873 1.510
H12 -0.644 1.465 0.614
H13 -1.264 -2.760 -0.772

Bond to hydrogen, length, relaxed length, force on H away from its neighbour:
C2–H10 1.170 1.102 -148.6
C3–H11 1.111 1.090 -63.1
C3–H12 1.106 1.089 -52.7
C8–H13 1.131 1.083 -137.7

O=C(/C=C\CCl)OCc1ccc(F)cc1

Energy above the relaxed shape: 39.9 kJ/mol

Forces:
O1 390.1 344.3 106.5
C2 -476.0 -400.8 -94.3
C3 108.5 -4.3 42.8
C4 -116.3 35.8 -126.9
C5 42.1 -29.5 100.1
Cl6 -21.3 38.8 0.0
O7 89.1 84.3 -0.9
C8 -34.1 -226.9 -141.5
C9 -206.9 157.5 -20.0
C10 50.1 -67.3 -15.8
C11 -24.4 -80.8 -63.2
C12 53.5 21.8 71.2
F13 8.8 -8.3 -11.9
C14 14.9 -9.6 -27.2
C15 85.8 73.1 111.2
H16 -24.9 -10.7 0.3
H17 13.0 -3.4 12.1
H18 37.5 -13.7 -57.7
H19 -11.3 4.3 4.4
H20 18.3 8.3 -6.9
H21 50.2 20.6 102.5
H22 21.4 45.5 41.1
H23 -6.3 8.3 -2.3
H24 5.0 -9.1 3.3
H25 -67.0 21.6 -26.5

Positions:
O1 1.559 -0.639 0.420
C2 0.729 -1.370 0.117
C3 0.227 -2.541 0.916
C4 0.852 -3.032 2.015
C5 2.052 -2.483 2.657
Cl6 3.199 -3.872 2.951
O7 -0.043 -1.297 -1.017
C8 0.302 -0.112 -1.835
C9 -0.442 1.045 -1.403
C10 -1.769 1.295 -1.861
C11 -2.486 2.419 -1.462
C12 -1.890 3.318 -0.621
F13 -2.581 4.395 -0.208
C14 -0.606 3.118 -0.142
C15 0.107 1.982 -0.563
H16 -0.637 -3.034 0.516
H17 0.391 -3.893 2.482
H18 1.778 -2.094 3.659
H19 2.592 -1.752 2.073
H20 1.371 0.023 -1.790
H21 -0.023 -0.410 -2.872
H22 -2.231 0.569 -2.551
H23 -3.495 2.573 -1.807
H24 -0.171 3.859 0.512
H25 1.127 1.808 -0.173

Bond to hydrogen, length, relaxed length, force on H away from its neighbour:
C3–H16 1.072 1.081 24.9
C4–H17 1.083 1.084 2.4
C5–H18 1.109 1.087 -66.2
C5–H19 1.080 1.080 -5.1
C8–H20 1.078 1.086 18.9
C8–H21 1.127 1.085 -114.3
C10–H22 1.103 1.081 -64.6
C11–H23 1.077 1.080 7.8
C14–H24 1.080 1.080 -2.2
C15–H25 1.106 1.080 -74.5

CS(=O)(=O)C(=O)CCC(=O)c1ccc(C#N)cc1

Energy above the relaxed shape: 256.2 kJ/mol

Forces:
C1 -7.4 187.2 293.8
S2 -193.3 28.4 451.0
O3 19.9 0.0 -22.7
O4 193.6 25.4 -469.0
C5 584.5 669.2 -68.7
O6 -555.0 -535.2 98.2
C7 -319.5 -836.9 -626.6
C8 214.8 -57.4 39.1
C9 -227.0 188.2 30.5
O10 146.7 -209.2 -130.5
C11 312.0 -49.0 -545.9
C12 -240.2 -84.3 590.2
C13 55.9 -146.1 -131.0
C14 -167.3 312.3 327.1
C15 6.3 -128.9 104.5
N16 -10.3 -14.8 -0.6
C17 160.7 -268.7 -357.6
C18 -79.2 346.4 16.3
H19 8.8 -140.9 47.8
H20 -76.2 -106.0 -120.7
H21 66.8 48.0 -217.5
H22 -84.1 35.1 236.3
H23 266.8 522.1 408.8
H24 -100.7 30.5 -17.2
H25 16.0 114.5 67.8
H26 45.3 -32.8 -76.9
H27 39.0 22.0 -95.3
H28 -47.1 91.6 84.2
H29 -29.8 -11.0 84.5

Positions:
C1 -2.485 3.654 -2.514
S2 -0.731 3.460 -2.467
O3 -0.233 4.362 -1.463
O4 -0.236 3.459 -3.747
C5 -0.496 1.745 -1.814
O6 -1.429 1.131 -1.708
C7 0.990 1.581 -1.512
C8 1.053 0.135 -0.912
C9 0.568 0.075 0.540
O10 0.092 1.105 1.084
C11 0.471 -1.241 1.282
C12 0.018 -1.174 2.499
C13 -0.075 -2.345 3.306
C14 0.420 -3.578 2.694
C15 0.384 -4.749 3.441
N16 0.409 -5.692 4.111
C17 1.014 -3.558 1.499
C18 1.032 -2.475 0.696
H19 -2.652 4.713 -2.893
H20 -2.917 2.908 -3.093
H21 -2.862 3.524 -1.404
H22 1.483 1.530 -2.605
H23 1.371 2.246 -0.964
H24 2.146 -0.177 -0.844
H25 0.594 -0.681 -1.550
H26 -0.373 -0.260 2.978
H27 -0.508 -2.389 4.328
H28 1.429 -4.503 1.045
H29 1.459 -2.462 -0.323

Bond to hydrogen, length, relaxed length, force on H away from its neighbour:
C1–H19 1.137 1.088 -148.4
C1–H20 1.038 1.084 175.1
C1–H21 1.179 1.086 -231.3
C7–H22 1.200 1.094 -251.2
C7–H23 0.942 1.091 714.2
C8–H24 1.139 1.092 -106.0
C8–H25 1.133 1.091 -127.1
C12–H26 1.104 1.080 -76.6
C13–H27 1.111 1.079 -103.8
C17–H28 1.128 1.081 -128.0
C18–H29 1.105 1.079 -89.6

C[S@](=O)[C@@H]1C=C[C@@H](c2ccncc2)C=C1

Energy above the relaxed shape: 45.0 kJ/mol

Forces:
C1 -3.3 -118.4 46.7
S2 69.5 105.7 -109.5
O3 -64.9 -17.7 63.1
C4 -170.8 -58.5 -65.5
C5 140.4 -4.2 31.7
C6 62.5 60.1 -107.8
C7 -139.7 -43.0 130.9
C8 59.1 -86.8 83.0
C9 -61.4 113.6 -164.1
C10 41.1 -285.9 136.4
N11 -15.7 166.0 -126.4
C12 -29.5 -59.6 43.1
C13 30.0 155.0 5.3
C14 90.3 -4.4 -251.7
C15 -184.5 12.9 150.4
H16 26.9 6.9 -11.5
H17 -13.4 3.6 -4.6
H18 13.8 28.8 23.4
H19 6.0 29.2 1.0
H20 -20.5 -1.0 36.6
H21 7.7 -20.4 1.1
H22 0.1 43.3 -4.4
H23 14.8 -28.7 51.7
H24 -11.2 31.0 -18.5
H25 -2.7 -12.9 -24.6
H26 -4.4 -19.7 -13.1
H27 -54.2 4.4 87.5
H28 214.4 0.8 10.0

Positions:
C1 -0.745 -3.241 -1.753
S2 -1.281 -2.108 -2.963
O3 -0.302 -2.167 -4.104
C4 -0.798 -0.511 -2.059
C5 0.602 -0.526 -1.724
C6 1.035 -0.457 -0.455
C7 0.179 -0.237 0.717
C8 0.503 1.044 1.484
C9 0.953 1.021 2.825
C10 1.216 2.270 3.429
N11 1.131 3.419 2.851
C12 0.747 3.433 1.558
C13 0.392 2.267 0.859
C14 -1.309 -0.233 0.373
C15 -1.725 -0.318 -0.925
H16 0.313 -3.148 -1.553
H17 -1.298 -3.097 -0.826
H18 -0.970 -4.236 -2.167
H19 -1.027 0.150 -2.893
H20 1.304 -0.626 -2.557
H21 2.101 -0.400 -0.273
H22 0.340 -1.096 1.402
H23 1.054 0.077 3.309
H24 1.555 2.228 4.467
H25 0.684 4.423 1.127
H26 0.063 2.373 -0.163
H27 -2.024 -0.058 1.127
H28 -2.874 -0.296 -1.110

Bond to hydrogen, length, relaxed length, force on H away from its neighbour:
C1–H16 1.081 1.088 24.8
C1–H17 1.089 1.088 3.4
C1–H18 1.101 1.087 -37.6
C4–H19 1.089 1.095 15.7
C5–H20 1.094 1.081 -40.9
C6–H21 1.083 1.083 6.7
C7–H22 1.110 1.095 -36.2
C9–H23 1.066 1.082 50.3
C10–H24 1.093 1.083 -22.2
C12–H25 1.082 1.082 -1.8
C13–H26 1.079 1.082 11.8
C14–H27 1.054 1.082 100.1
C15–H28 1.164 1.082 -213.2

N#CCC(=O)/C=C(/O)C(=O)O

Energy above the relaxed shape: 54.4 kJ/mol

Forces:
N1 895.4 -112.5 -39.2
C2 -1020.8 138.7 68.4
C3 149.2 -19.1 -128.9
C4 -180.4 74.5 -150.0
O5 18.5 -10.9 27.8
C6 271.0 -150.7 269.4
C7 92.2 62.0 -4.6
O8 -83.9 27.8 -60.4
C9 -29.6 -181.6 166.8
O10 31.3 71.3 -56.5
O11 -5.3 101.9 -101.4
H12 5.0 -11.4 19.3
H13 3.6 42.5 39.0
H14 -138.8 -32.7 -12.6
H15 12.7 34.1 -51.6
H16 -20.2 -33.8 14.6

Positions:
N1 3.040 1.320 -1.733
C2 1.958 1.451 -1.696
C3 0.469 1.640 -1.577
C4 -0.252 0.615 -0.755
O5 -1.450 0.467 -1.057
C6 0.431 -0.018 0.259
C7 -0.014 -0.951 1.180
O8 0.835 -1.434 2.102
C9 -1.390 -1.524 1.349
O10 -1.504 -2.340 2.266
O11 -2.384 -1.234 0.590
H12 0.044 1.624 -2.586
H13 0.254 2.624 -1.202
H14 1.527 0.237 0.373
H15 0.286 -2.041 2.668
H16 -2.107 -0.529 -0.096

Bond to hydrogen, length, relaxed length, force on H away from its neighbour:
C3–H12 1.095 1.088 -19.6
C3–H13 1.075 1.092 51.8
C6–H14 1.131 1.082 -143.1
O8–H15 0.995 0.981 -57.2
O11–H16 1.022 1.001 -38.6

C[Si](C)(C)/C=C/C[Si](C)(C)C

Energy above the relaxed shape: 143.2 kJ/mol

Forces:
C1 0.2 -0.5 1.5
Si2 -2.4 1.6 -1.8
C3 -2.7 0.5 3.0
C4 2.0 0.2 -1.7
C5 0.5 3.4 4.7
C6 -4.6 -5.3 -1.6
C7 17.3 -1.0 14.8
Si8 -146.0 -22.8 -114.0
C9 -28.2 -15.2 -57.2
C10 15.6 1.7 14.8
C11 621.1 -73.8 -108.8
H12 -0.8 -0.5 -1.1
H13 0.4 -0.1 -0.1
H14 0.3 0.8 0.1
H15 2.5 -1.5 -0.4
H16 0.1 0.1 -0.2
H17 0.4 0.6 -1.8
H18 0.2 0.3 0.3
H19 0.0 -0.3 -0.4
H20 -1.3 -0.7 1.9
H21 1.9 -1.3 -0.1
H22 0.1 -0.2 0.7
H23 -0.9 1.9 -0.7
H24 0.2 2.5 -0.1
H25 4.7 -1.3 0.3
H26 -18.2 2.6 1.8
H27 3.8 1.4 0.2
H28 -0.2 0.4 -0.3
H29 -0.2 -2.3 -0.8
H30 -0.9 6.7 3.0
H31 -75.7 -97.1 151.2
H32 -328.6 23.3 14.1
H33 -60.7 175.9 78.5

Positions:
C1 0.312 0.761 -4.130
Si2 -0.476 0.032 -2.599
C3 -0.733 -1.801 -2.868
C4 -2.121 0.858 -2.281
C5 0.638 0.284 -1.135
C6 0.299 0.980 -0.038
C7 1.133 1.141 1.190
Si8 0.582 -0.046 2.551
C9 -1.251 0.171 2.846
C10 0.932 -1.795 2.003
C11 1.206 0.373 4.161
H12 -0.312 0.594 -5.009
H13 1.286 0.310 -4.322
H14 0.459 1.836 -4.020
H15 0.216 -2.307 -3.048
H16 -1.377 -1.987 -3.729
H17 -1.196 -2.264 -1.994
H18 -2.009 1.933 -2.136
H19 -2.791 0.707 -3.129
H20 -2.609 0.448 -1.396
H21 1.633 -0.161 -1.142
H22 -0.688 1.436 0.007
H23 2.186 0.945 0.966
H24 1.061 2.161 1.576
H25 -1.592 -0.467 3.662
H26 -1.825 -0.091 1.956
H27 -1.492 1.203 3.109
H28 0.548 -2.518 2.724
H29 2.005 -1.966 1.898
H30 0.466 -2.000 1.038
H31 1.242 -0.332 4.924
H32 2.604 0.236 3.960
H33 1.338 1.362 4.447

Bond to hydrogen, length, relaxed length, force on H away from its neighbour:
C1–H12 1.091 1.091 1.4
C1–H13 1.090 1.090 0.4
C1–H14 1.091 1.091 0.8
C3–H15 1.090 1.090 2.9
C3–H16 1.091 1.091 0.1
C3–H17 1.092 1.092 -1.9
C4–H18 1.091 1.091 0.4
C4–H19 1.091 1.091 0.4
C4–H20 1.091 1.091 2.4
C5–H21 1.090 1.090 2.3
C6–H22 1.088 1.088 -0.1
C7–H23 1.094 1.094 -1.1
C7–H24 1.093 1.093 2.3
C9–H25 1.090 1.090 -0.5
C9–H26 1.091 1.091 7.5
C9–H27 1.092 1.092 0.5
C10–H28 1.091 1.091 -0.4
C10–H29 1.092 1.092 0.2
C10–H30 1.091 1.091 -3.5
C11–H31 1.039 1.092 174.2
C11–H32 1.419 1.091 -328.0
C11–H33 1.038 1.091 181.5

C=CCCC(=O)OCc1ccc(C)cc1

Energy above the relaxed shape: 785.6 kJ/mol

Forces:
C1 22.7 200.0 332.8
C2 -180.8 -327.4 -349.9
C3 120.6 1124.3 -373.7
C4 -308.9 41.8 366.3
C5 331.1 -363.0 555.1
O6 -280.5 252.8 -315.8
O7 -186.7 99.7 -259.4
C8 742.9 -244.4 361.1
C9 -708.3 -97.4 68.1
C10 -342.0 54.2 -942.7
C11 825.5 115.6 338.7
C12 543.8 202.1 -222.0
C13 -75.1 377.9 448.8
C14 -1087.6 -151.4 -468.8
C15 1570.6 268.2 386.2
H16 17.0 -8.1 -45.8
H17 24.0 -55.1 -128.9
H18 -20.9 43.2 132.5
H19 71.6 -44.8 83.0
H20 83.5 -946.5 135.8
H21 142.1 133.5 -133.7
H22 70.3 -5.8 -34.2
H23 -115.3 -23.1 -123.6
H24 -373.7 75.0 -135.7
H25 89.1 -73.3 740.9
H26 -324.8 -33.1 -121.3
H27 -66.0 37.7 78.2
H28 94.3 -344.4 -302.8
H29 -102.2 -140.4 -77.1
H30 248.1 -42.7 333.0
H31 -824.0 -125.1 -324.8

Positions:
C1 0.766 -2.085 -0.622
C2 -0.127 -2.989 -0.895
C3 -1.447 -3.550 -0.199
C4 -1.532 -2.742 1.006
C5 -1.851 -1.209 0.804
O6 -2.690 -0.864 0.104
O7 -1.233 -0.497 1.888
C8 -1.478 1.034 1.693
C9 -0.252 1.437 0.802
C10 0.962 1.671 1.485
C11 1.757 2.181 0.553
C12 1.596 2.339 -0.781
C13 2.794 2.803 -1.754
C14 0.493 2.034 -1.347
C15 -0.759 1.573 -0.526
H16 1.596 -1.814 -1.236
H17 0.703 -1.536 0.374
H18 0.017 -3.462 -1.929
H19 -2.276 -3.292 -0.922
H20 -1.342 -4.449 -0.085
H21 -2.440 -3.181 1.672
H22 -0.749 -2.845 1.743
H23 -1.187 1.374 2.746
H24 -2.404 1.230 1.405
H25 0.996 1.581 2.414
H26 2.960 2.413 0.963
H27 2.585 3.747 -2.283
H28 2.738 2.255 -2.574
H29 3.757 3.100 -1.223
H30 0.008 2.224 -2.574
H31 -1.584 1.473 -0.912

Bond to hydrogen, length, relaxed length, force on H away from its neighbour:
C1–H16 1.067 1.080 37.5
C1–H17 1.139 1.082 -140.6
C2–H18 1.146 1.085 -140.0
C3–H19 1.130 1.092 -115.9
C3–H20 0.912 1.092 959.3
C4–H21 1.209 1.091 -228.9
C4–H22 1.080 1.089 28.2
C8–H23 1.144 1.087 -149.9
C8–H24 0.989 1.086 404.1
C10–H25 0.934 1.083 747.3
C11–H26 1.292 1.082 -346.9
C13–H27 1.102 1.090 7.3
C13–H28 0.988 1.090 437.1
C13–H29 1.139 1.088 -158.9
C14–H30 1.333 1.082 -402.9
C15–H31 0.916 1.081 892.4